# Reaction enthalpies from bond strengths, computed (isolated molecules, 298.15 K, bond dissociation enthalpies in kJ/mol, ±2 kJ/mol)

COC(=O)CCCCC#N + chlorine (ClCl) -> COC(=O)C(Cl)CCCC#N + hydrogen chloride (Cl)
Broken: C-H in COC(=O)CCCCC#N 394.6, Cl-Cl in chlorine (ClCl) 242.0
Formed: C-Cl in COC(=O)C(Cl)CCCC#N 315.2, H-Cl in hydrogen chloride (Cl) 431.1
ΔH = 636.6 - 746.3 = -109.7 kJ/mol

C=CC(=O)OCc1cccs1 + chloromethane (CCl) -> 2-methoxymethylthiophene (COCc1cccs1) + C=CC(=O)Cl
Broken: O-C in C=CC(=O)OCc1cccs1 421.6, C-Cl in chloromethane (CCl) 349.7
Formed: O-C in 2-methoxymethylthiophene (COCc1cccs1) 355.6, C-Cl in C=CC(=O)Cl 349.8
ΔH = 771.3 - 705.4 = 65.9 kJ/mol

NC(=O)C1CCN(S)CC1 + hydrogen sulfide (S) -> SC1CCN(S)CC1 + formamide (NC=O)
Broken: C-C in NC(=O)C1CCN(S)CC1 360.3, S-H in hydrogen sulfide (S) 380.5
Formed: C-S in SC1CCN(S)CC1 313.6, C-H in formamide (NC=O) 392.6
ΔH = 740.8 - 706.2 = 34.6 kJ/mol